# Computed tautomeric equilibria (isolated molecules, 298.15 K, machine-learned potential, ±1.4 kJ/mol)

{"tautomer_a": "NC(C=C(O)O)CCl", "tautomer_b": "NC(CCl)CC(=O)O", "delta_h_a_to_b_kj_per_mol": -78.3, "delta_g_a_to_b_kj_per_mol": -80.9}
{"tautomer_a": "NC(C=C(O)O)CF", "tautomer_b": "NC(CF)CC(=O)O", "delta_h_a_to_b_kj_per_mol": -78.4, "delta_g_a_to_b_kj_per_mol": -81.1}
{"tautomer_a": "NC(CS)=C(O)O", "tautomer_b": "NC(CS)C(=O)O", "delta_h_a_to_b_kj_per_mol": -87.2, "delta_g_a_to_b_kj_per_mol": -83.8}
{"tautomer_a": "N=C(CS)C(O)O", "tautomer_b": "NC(CS)C(=O)O", "delta_h_a_to_b_kj_per_mol": -85.2, "delta_g_a_to_b_kj_per_mol": -81.2}
{"tautomer_a": "NC(=CS)C(O)O", "tautomer_b": "NC(CS)C(=O)O", "delta_h_a_to_b_kj_per_mol": -87.0, "delta_g_a_to_b_kj_per_mol": -83.2}
{"tautomer_a": "NC(C=S)C(O)O", "tautomer_b": "NC(CS)C(=O)O", "delta_h_a_to_b_kj_per_mol": -111.7, "delta_g_a_to_b_kj_per_mol": -110.1}
{"tautomer_a": "NC(S)C=C(O)O", "tautomer_b": "NC(S)CC(=O)O", "delta_h_a_to_b_kj_per_mol": -85.3, "delta_g_a_to_b_kj_per_mol": -87.1}